## Vibrations (computed, gas phase, harmonic)

### O=C(COP(=O)(O)O)OCC(F)(F)F, C4H6F3O6P

Harmonic vibrations (cm^-1): 18, 31, 57, 73, 86, 127, 170, 208, 232, 247, 257, 293, 352, 363, 382, 438, 459, 496, 531, 541, 558, 575, 597, 648, 745, 800, 865, 934, 970, 974, 984, 1044, 1066, 1069, 1140, 1167, 1207, 1218, 1272, 1300, 1322, 1324, 1330, 1431, 1464, 1472, 1500, 1800, 3072, 3094, 3141, 3158, 3710, 3864
Zero-point energy: 3.482 eV
Entropy at 298.15 K (vibrations below 60 cm^-1 counted as 60): 504.2 J/(mol K)
Rotational constants (GHz): 1.951, 0.219, 0.216

### O=C(Nc1cccc2cn[nH]c12)c1ccccc1, C14H11N3O

Harmonic vibrations (cm^-1): 26, 40, 59, 109, 159, 165, 213, 235, 272, 289, 313, 410, 416, 452, 493, 545, 554, 565, 574, 605, 615, 625, 672, 700, 709, 718, 726, 746, 790, 806, 857, 863, 874, 890, 907, 948, 957, 970, 996, 1014, 1018, 1047, 1071, 1087, 1104, 1119, 1146, 1176, 1196, 1203, 1236, 1280, 1293, 1303, 1331, 1350, 1354, 1382, 1416, 1453, 1482, 1498, 1528, 1551, 1574, 1629, 1632, 1652, 1672, 1731, 3166, 3175, 3189, 3195, 3200, 3209, 3211, 3216, 3254, 3607, 3631
Zero-point energy: 6.164 eV
Entropy at 298.15 K (vibrations below 60 cm^-1 counted as 60): 487.7 J/(mol K)
Rotational constants (GHz): 1.137, 0.217, 0.189

### Cc1ccc(C[C@@H](Cl)[C@H]2CO2)cc1, C11H13ClO

Harmonic vibrations (cm^-1): 34, 39, 46, 59, 98, 151, 194, 216, 279, 307, 329, 384, 398, 414, 476, 505, 550, 651, 721, 744, 788, 820, 829, 854, 864, 887, 915, 962, 982, 985, 1008, 1040, 1055, 1065, 1099, 1128, 1139, 1161, 1170, 1203, 1207, 1231, 1247, 1255, 1285, 1313, 1326, 1342, 1361, 1419, 1444, 1454, 1493, 1497, 1502, 1534, 1556, 1623, 1666, 3039, 3054, 3096, 3106, 3110, 3112, 3128, 3133, 3162, 3166, 3180, 3184, 3209
Zero-point energy: 5.827 eV
Entropy at 298.15 K (vibrations below 60 cm^-1 counted as 60): 477.9 J/(mol K)
Rotational constants (GHz): 1.468, 0.365, 0.330